**Computed reaction enthalpies from bond strengths (isolated molecules, 298.15 K, bond dissociation enthalpies in kJ/mol, ±2 kJ/mol)**

O=Cc1ccc(O)s1 + F -> O=CF + Oc1cccs1: ΔH 18.2 kJ/mol
  broken: C-C in O=Cc1ccc(O)s1 445.4, F-H in F 570.3
  formed: C-F in O=CF 504.0, C-H in Oc1cccs1 493.5

CCc1cccc2ccc([N+](=O)[O-])cc12 + CCl -> CC + O=[N+]([O-])c1ccc2cccc(CCl)c2c1: ΔH 0.5 kJ/mol
  broken: C-C in CCc1cccc2ccc([N+](=O)[O-])cc12 319.6, C-Cl in CCl 349.7
  formed: C-C in CC 376.5, C-Cl in O=[N+]([O-])c1ccc2cccc(CCl)c2c1 292.3